## Calculated bond dissociation enthalpies (isolated molecules, 298.15 K, from a machine-learned potential, ±3 kJ/mol)

### CC(C)c1cnc(C(F)(F)F)nc1

bond,radicals formed,bond dissociation enthalpy (kJ/mol)
C-C,[CH3] (methyl radical) + C[CH]c1cnc(C(F)(F)F)nc1,322
C-C,C[CH]C (isopropyl radical) + FC(F)(F)c1nc[c]cn1,435
C-C,CC(C)c1cn[c]nc1 + F[C](F)F,435
C-F,CC(C)c1cnc([C](F)F)nc1 + [F] (fluorine atom),494
C-H,[CH2]C(C)c1cnc(C(F)(F)F)nc1 + [H] (hydrogen atom),426
C-H,C[C](C)c1cnc(C(F)(F)F)nc1 + [H] (hydrogen atom),362
C-H,CC(C)c1[c]nc(C(F)(F)F)nc1 + [H] (hydrogen atom),446

### CS(=O)(=O)CNC(=O)C(N)Cc1ccccc1

bond,radicals formed,bond dissociation enthalpy (kJ/mol)
C-S,[CH3] (methyl radical) + NC(Cc1ccccc1)C(=O)NC[S](=O)=O,302
C-S,C[S](=O)=O + [CH2]NC(=O)C(N)Cc1ccccc1,277
C-N,[CH2]S(C)(=O)=O + [NH]C(=O)C(N)Cc1ccccc1,434
C-N,CS(=O)(=O)C[NH] + NC([C]=O)Cc1ccccc1,424
C-C,CS(=O)(=O)CN[C]=O + N[CH]Cc1ccccc1,363
C-N,CS(=O)(=O)CNC(=O)[CH]Cc1ccccc1 + [NH2] (amino radical),351
C-C,CS(=O)(=O)CNC(=O)[CH]N + [CH2]c1ccccc1 (benzyl radical),281
C-C,[CH2]C(N)C(=O)NCS(C)(=O)=O + [c]1ccccc1 (phenyl radical),442
C-H,[CH2]S(=O)(=O)CNC(=O)C(N)Cc1ccccc1 + [H] (hydrogen atom),437
C-H,CS(=O)(=O)[CH]NC(=O)C(N)Cc1ccccc1 + [H] (hydrogen atom),395
N-H,CS(=O)(=O)C[N]C(=O)C(N)Cc1ccccc1 + [H] (hydrogen atom),471
C-H,CS(=O)(=O)CNC(=O)[C](N)Cc1ccccc1 + [H] (hydrogen atom),346
N-H,CS(=O)(=O)CNC(=O)C([NH])Cc1ccccc1 + [H] (hydrogen atom),427
C-H,CS(=O)(=O)CNC(=O)C(N)[CH]c1ccccc1 + [H] (hydrogen atom),384
C-H,CS(=O)(=O)CNC(=O)C(N)Cc1[c]cccc1 + [H] (hydrogen atom),466
C-H,CS(=O)(=O)CNC(=O)C(N)Cc1c[c]ccc1 + [H] (hydrogen atom),472
C-H,CS(=O)(=O)CNC(=O)C(N)Cc1cc[c]cc1 + [H] (hydrogen atom),473

### C=Cc1cccc(CCC(C)C)c1

bond,radicals formed,bond dissociation enthalpy (kJ/mol)
C-C,[CH]=C (vinyl radical) + CC(C)CCc1c[c]ccc1,484
C-C,C=Cc1c[c]ccc1 + [CH2]CC(C)C,431
C-C,[CH2]c1cccc(C=C)c1 + [CH2]C(C)C,324
C-C,[CH2]Cc1cccc(C=C)c1 + C[CH]C (isopropyl radical),369
C-C,C=Cc1cccc(CC[CH]C)c1 + [CH3] (methyl radical),370
C-H,[CH]=Cc1cccc(CCC(C)C)c1 + [H] (hydrogen atom),464
C-H,C=[C]c1cccc(CCC(C)C)c1 + [H] (hydrogen atom),432
C-H,C=Cc1[c]ccc(CCC(C)C)c1 + [H] (hydrogen atom),471
C-H,C=Cc1c[c]cc(CCC(C)C)c1 + [H] (hydrogen atom),471
C-H,C=Cc1cc[c]c(CCC(C)C)c1 + [H] (hydrogen atom),472
C-H,C=Cc1cccc([CH]CC(C)C)c1 + [H] (hydrogen atom),366
C-H,C=Cc1cccc(C[CH]C(C)C)c1 + [H] (hydrogen atom),417
C-H,C=Cc1cccc(CC[C](C)C)c1 + [H] (hydrogen atom),403
C-H,[CH2]C(C)CCc1cccc(C=C)c1 + [H] (hydrogen atom),426
C-H,C=Cc1[c]c(CCC(C)C)ccc1 + [H] (hydrogen atom),468

### c1ccc(CCOc2cccc(C3CC3)c2)cc1

bond,radicals formed,bond dissociation enthalpy (kJ/mol)
C-C,[c]1ccccc1 (phenyl radical) + [CH2]COc1cccc(C2CC2)c1,435
C-C,[CH2]c1ccccc1 (benzyl radical) + [CH2]Oc1cccc(C2CC2)c1,319
C-O,[CH2]Cc1ccccc1 + [O]c1cccc(C2CC2)c1,284
C-O,[O]CCc1ccccc1 + [c]1cccc(C2CC2)c1,427
C-C,[c]1cccc(OCCc2ccccc2)c1 + [CH]1CC1,470
C-H,[c]1ccc(CCOc2cccc(C3CC3)c2)cc1 + [H] (hydrogen atom),472
C-H,[c]1cccc(CCOc2cccc(C3CC3)c2)c1 + [H] (hydrogen atom),471
C-H,[c]1ccccc1CCOc1cccc(C2CC2)c1 + [H] (hydrogen atom),471
C-H,[CH](COc1cccc(C2CC2)c1)c1ccccc1 + [H] (hydrogen atom),379
C-H,[CH](Cc1ccccc1)Oc1cccc(C2CC2)c1 + [H] (hydrogen atom),404
C-H,[c]1ccc(C2CC2)cc1OCCc1ccccc1 + [H] (hydrogen atom),473
C-H,[c]1cc(OCCc2ccccc2)cc(C2CC2)c1 + [H] (hydrogen atom),470
C-H,[c]1ccc(OCCc2ccccc2)cc1C1CC1 + [H] (hydrogen atom),473
C-H,c1ccc(CCOc2cccc([C]3CC3)c2)cc1 + [H] (hydrogen atom),411
C-H,[CH]1CC1c1cccc(OCCc2ccccc2)c1 + [H] (hydrogen atom),453
C-H,[c]1c(OCCc2ccccc2)cccc1C1CC1 + [H] (hydrogen atom),473